Calculated geometry and vibrations (isolated molecules, Å, at the energy minimum):

**COC(=O)/C=C\C=N/CF, C6H8FNO2**

Vibrational wavenumbers, cm⁻¹: 28, 30, 94, 125, 152, 173, 189, 264, 323, 342, 368, 448, 564, 701, 714, 747, 848, 904, 972, 985, 1024, 1026, 1042, 1105, 1109, 1186, 1216, 1240, 1270, 1306, 1398, 1416, 1461, 1482, 1491, 1496, 1508, 1662, 1712, 1778, 3067, 3070, 3122, 3149, 3183, 3187, 3199, 3248
Zero-point energy: 3.789 eV
Entropy at 298.15 K (vibrations below 60 cm^-1 counted as 60): 428.0 J/(mol K)
Rotational constants (GHz): 4.715, 0.499, 0.454

18
C6H8FNO2
H -1.0678 -0.5419 1.1354
H -0.2968 4.4196 -1.7485
F 1.4218 -3.5029 0.3864
C -0.2426 1.4667 -0.4827
H 0.8403 -3.7689 2.2830
C -0.7071 3.6744 -1.0777
H -0.6734 4.0209 -0.0482
C 0.6453 -0.8751 -0.1541
C 0.6795 0.3356 -0.7373
H 1.3926 -1.5919 -0.4508
N -0.4270 -2.4079 1.4687
H 1.4472 0.5414 -1.4695
O -1.1845 1.4926 0.2716
H -0.2602 -4.3806 1.0213
C -0.3329 -1.2881 0.8628
O 0.1200 2.5172 -1.2390
C 0.3810 -3.5527 1.3196
H -1.7354 3.4415 -1.3410

**COC(=O)/C=C\C=N\CF, C6H8FNO2**

Vibrational wavenumbers, cm⁻¹: 32, 62, 82, 138, 158, 189, 205, 251, 302, 348, 375, 415, 585, 671, 708, 755, 848, 910, 991, 1022, 1024, 1039, 1076, 1112, 1131, 1186, 1216, 1244, 1256, 1292, 1349, 1413, 1447, 1481, 1496, 1500, 1508, 1664, 1697, 1778, 3067, 3067, 3120, 3149, 3175, 3183, 3183, 3209
Zero-point energy: 3.788 eV
Entropy at 298.15 K (vibrations below 60 cm^-1 counted as 60): 428.3 J/(mol K)
Rotational constants (GHz): 3.312, 0.539, 0.466

18
C6H8FNO2
H -2.9180 2.4892 -0.7218
H 3.9005 -2.0148 -0.8565
C -0.8488 -0.3193 1.2248
C -3.3932 1.5190 -0.6038
H 4.4419 -0.5018 -0.0824
O -0.8922 0.8252 -0.8933
C 1.4298 -0.6275 0.2223
N 2.5729 -1.1530 0.4427
C 0.4077 -0.7902 1.2530
H -1.5098 -0.5136 2.0567
F 3.2317 -0.3098 -1.6665
H 1.1908 -0.0767 -0.6798
O -2.7219 0.7577 0.4057
C 3.5970 -1.0199 -0.5339
H -3.3660 0.9916 -1.5535
C -1.4399 0.4706 0.1222
H -4.4124 1.6299 -0.2534
H 0.7300 -1.3564 2.1177

**CSc1nc(C)no1, C4H6N2OS**

Vibrational wavenumbers, cm⁻¹: 64, 139, 153, 170, 187, 283, 335, 427, 476, 656, 707, 723, 735, 898, 987, 990, 1004, 1018, 1050, 1074, 1240, 1361, 1376, 1430, 1474, 1487, 1487, 1489, 1529, 1599, 3063, 3068, 3137, 3164, 3166, 3172
Zero-point energy: 2.809 eV
Entropy at 298.15 K (vibrations below 60 cm^-1 counted as 60): 376.1 J/(mol K)
Rotational constants (GHz): 5.510, 1.054, 0.895

14
C4H6N2OS
H 3.0730 -0.1400 -1.8035
H -2.4517 1.7653 1.0602
H -3.3491 0.8443 2.2857
O -0.0043 0.8906 0.3701
C 1.1979 -0.3810 -0.8496
H 1.9186 -1.1688 -2.6760
H -1.6124 1.1470 2.5055
C 2.3019 -0.8962 -1.6951
H 2.7276 -1.7886 -1.2413
C -0.5882 -0.2996 0.2029
N 0.0866 -1.1295 -0.5310
N 1.2115 0.8229 -0.3508
S -2.1169 -0.6207 0.9443
C -2.3944 0.9541 1.7786